Conformers, calculated (gas phase, atoms numbered as in the SMILES, hydrogens last, ±0.004 eV):

**C=C[C@@H]1CCC[C@@H](CC)N1**

conformer: shape, relative energy (eV)
1: C1-C2-C3-C4 -120°; C6-C7-C8-C9 -175°; C2 on C3 axial; C8 on C7 equatorial, 0.000
2: C1-C2-C3-C4 -120°; C6-C7-C8-C9 -63°; C2 on C3 axial; C8 on C7 equatorial, 0.010
3: C1-C2-C3-C4 143°; C6-C7-C8-C9 -172°; C2 on C3 axial; C8 on C7 equatorial, 0.019
4: C1-C2-C3-C4 -13°; C6-C7-C8-C9 -64°; C2 on C3 axial; C8 on C7 equatorial, 0.035
5: C1-C2-C3-C4 -120°; C6-C7-C8-C9 58°; C2 on C3 axial; C8 on C7 equatorial, 0.038

**C=C[C@@H]1CCC[C@H](CC)N1**

1: C1-C2-C3-C4 -117°; C6-C7-C8-C9 176°; C2 on C3 equatorial; C8 on C7 equatorial, 0.000
2: C1-C2-C3-C4 -117°; C6-C7-C8-C9 63°; C2 on C3 equatorial; C8 on C7 equatorial, 0.010
3: C1-C2-C3-C4 112°; C6-C7-C8-C9 176°; C2 on C3 equatorial; C8 on C7 equatorial, 0.016
4: C1-C2-C3-C4 112°; C6-C7-C8-C9 64°; C2 on C3 equatorial; C8 on C7 equatorial, 0.026
5: C1-C2-C3-C4 -119°; C6-C7-C8-C9 -59°; C2 on C3 equatorial; C8 on C7 equatorial, 0.036

**O/N=C\[C@@H](OB(O)c1cnco1)C(F)F**

1: H16-O1-N2-C3 -177°; N2-C3-C4-O5 163°; C3-C4-O5-B6 -138°; C4-O5-B6-O7 5°; O5-B6-O7-H19 180°, 0.000
2: H16-O1-N2-C3 179°; N2-C3-C4-O5 106°; C3-C4-O5-B6 -79°; C4-O5-B6-O7 4°; O5-B6-O7-H19 6°; hydrogen bond O7-H···O1 1.87 Å, 0.049
3: H16-O1-N2-C3 180°; N2-C3-C4-O5 106°; C3-C4-O5-B6 -82°; C4-O5-B6-O7 5°; O5-B6-O7-H19 6°; hydrogen bond O7-H···O1 1.89 Å, 0.076
4: H16-O1-N2-C3 -177°; N2-C3-C4-O5 163°; C3-C4-O5-B6 -139°; C4-O5-B6-O7 175°; O5-B6-O7-H19 -180°, 0.144
5: H16-O1-N2-C3 -178°; N2-C3-C4-O5 145°; C3-C4-O5-B6 -136°; C4-O5-B6-O7 175°; O5-B6-O7-H19 -179°, 0.176

**Nc1ccc(CC(=O)C[C@@H](O)c2ccco2)cc1**

1: H19-N1-C2-C3 -27°; C4-C5-C6-C7 -66°; C5-C6-C7-O8 120°; C6-C7-C9-C10 -130°; C7-C9-C10-O11 -65°; hydrogen bond O11-H···O8 1.97 Å, 0.000
2: H19-N1-C2-C3 26°; C4-C5-C6-C7 110°; C5-C6-C7-O8 123°; C6-C7-C9-C10 -147°; C7-C9-C10-O11 -64°; hydrogen bond O11-H···O8 2.00 Å, 0.002
3: H19-N1-C2-C3 156°; C4-C5-C6-C7 111°; C5-C6-C7-O8 108°; C6-C7-C9-C10 142°; C7-C9-C10-O11 168°, 0.005
4: H19-N1-C2-C3 -156°; C4-C5-C6-C7 91°; C5-C6-C7-O8 -6°; C6-C7-C9-C10 -112°; C7-C9-C10-O11 -65°; hydrogen bond O11-H···O8 1.99 Å, 0.017

**C=C[C@@H](S/C=C/c1ccco1)C1CC1**

1: C1-C2-C3-S4 117°; C2-C3-S4-C5 -60°; C3-S4-C5-C6 179°; C5-C6-C7-C8 178°; C2-C3-C12-C13 87°, 0.000
2: C1-C2-C3-S4 115°; C2-C3-S4-C5 -65°; C3-S4-C5-C6 -148°; C5-C6-C7-C8 -178°; C2-C3-C12-C13 32°, 0.017
3: C1-C2-C3-S4 -5°; C2-C3-S4-C5 -67°; C3-S4-C5-C6 180°; C5-C6-C7-C8 -179°; C2-C3-C12-C13 83°, 0.053
4: C1-C2-C3-S4 125°; C2-C3-S4-C5 68°; C3-S4-C5-C6 -143°; C5-C6-C7-C8 -178°; C2-C3-C12-C13 -26°, 0.060
5: C1-C2-C3-S4 117°; C2-C3-S4-C5 -157°; C3-S4-C5-C6 178°; C5-C6-C7-C8 179°; C2-C3-C12-C13 -75°, 0.090

**C=C[C@@H](S/C=C\c1ccco1)C1CC1**

1: C1-C2-C3-S4 118°; C2-C3-S4-C5 -58°; C3-S4-C5-C6 -175°; C5-C6-C7-C8 1°; C2-C3-C12-C13 157°, 0.000
2: C1-C2-C3-S4 -126°; C2-C3-S4-C5 60°; C3-S4-C5-C6 173°; C5-C6-C7-C8 0°; C2-C3-C12-C13 151°, 0.023
3: C1-C2-C3-S4 118°; C2-C3-S4-C5 -60°; C3-S4-C5-C6 -178°; C5-C6-C7-C8 -179°; C2-C3-C12-C13 86°, 0.032
4: C1-C2-C3-S4 -121°; C2-C3-S4-C5 -154°; C3-S4-C5-C6 -168°; C5-C6-C7-C8 -2°; C2-C3-C12-C13 151°, 0.069
5: C1-C2-C3-S4 117°; C2-C3-S4-C5 -68°; C3-S4-C5-C6 -172°; C5-C6-C7-C8 -4°; C2-C3-C12-C13 -88°, 0.071